# Tautomeric equilibria, calculated (isolated molecules, 298.15 K, from a machine-learned potential, ±0.5 kcal/mol)

| tautomer A | tautomer B | ΔH (A to B) (kcal/mol) | ΔG (A to B) (kcal/mol) | B at equilibrium (%) |
| --- | --- | --- | --- | --- |
| C=CC(N)C(O)=NCO | C=CC(N)C(=O)NCO | -15.9 | -15.7 | >99 |
| C=CC(N)=C(O)NCO | C=CC(N)C(=O)NCO | -15.7 | -15.8 | >99 |
| C=CC(=N)C(O)NCO | C=CC(N)C(=O)NCO | -20.3 | -20.1 | >99 |
| NCC1C=C(O)N(C(N)=O)CC1 | NCC1CCN(C(N)=O)C(=O)C1 | -21.2 | -21.6 | >99 |
| N=C(O)N1CCC(CN)CC1=O | NCC1CCN(C(N)=O)C(=O)C1 | -13.3 | -13.9 | >99 |
| N=C(O)N1CCC(CN)C=C1O | NCC1CCN(C(N)=O)C(=O)C1 | -37.3 | -37.6 | >99 |
| O=C1CC=CN=C1P(=O)(O)O | O=P(O)(O)c1ncccc1O | -29.0 | -27.9 | >99 |
| C[Si](C)(C)C(O)=CC=C(O)Br | C[Si](C)(C)C(=O)CCC(=O)Br | -21.9 | -21.3 | >99 |
| C[Si](C)(C)C(=O)CC=C(O)Br | C[Si](C)(C)C(=O)CCC(=O)Br | -17.4 | -18.3 | >99 |
| C[Si](C)(C)C(O)=CCC(=O)Br | C[Si](C)(C)C(=O)CCC(=O)Br | -5.6 | -6.1 | >99 |